Computed geometry (isolated molecules, Å, at the energy minimum):

21
C8H11BrO
H -2.61 1.47 0.95
O 0.94 0.81 -1.44
H 2.37 -0.05 1.40
C -0.64 -1.26 0.06
C 1.79 0.62 -0.59
H 0.54 -1.43 1.90
H -2.17 -0.90 1.60
Br 4.53 -0.12 -0.80
H 3.20 1.79 -1.69
C -2.16 0.82 0.21
C 0.54 -0.95 0.93
C -1.89 -0.60 0.59
C 3.15 1.25 -0.75
C 1.58 -0.15 0.66
H -0.78 -2.35 0.05
H -1.45 1.30 -0.45
H 3.40 1.90 0.09
H -2.86 -0.54 -1.39
H -0.46 -0.93 -0.96
H -4.02 -0.39 0.00
C -3.01 -0.29 -0.35
SMILES: O=C(/C=C\CC1CC1)CBr